Calculated positions (Å) and forces (eV/Å, ±0.009), distorted molecules. Atoms in the order of the SMILES, hydrogens last

## CC(=O)N/C=C/[C@@H](N)O

Energy above the relaxed shape: 1.54 eV

{"atoms": ["C", "C", "O", "N", "C", "C", "C", "N", "O", "H", "H", "H", "H", "H", "H", "H", "H", "H", "H"],
 "positions": [[1.24, -3.35, -0.82], [0.91, -1.95, -1.13], [0.74, -1.48, -2.19], [0.57, -1.17, 0.01], [0.08, 0.18, -0.02], [-0.07, 0.91, 0.96], [-0.63, 2.37, 0.88], [-0.81, 2.77, -0.47], [-1.69, 2.59, 1.76], [1.83, -3.68, -1.54], [0.24, -3.95, -0.78], [1.64, -3.48, 0.11], [0.6, -1.52, 0.97], [0.17, 0.59, -1.06], [-0.13, 0.52, 2.02], [0.16, 3.05, 1.29], [-1.06, 3.75, -0.54], [-1.52, 2.27, -0.93], [-2.45, 1.95, 1.53]],
 "forces": [[-5.05, 0.01, 1.58], [-1.59, 1.0, 4.64], [0.13, 1.06, -3.91], [-0.41, 0.49, 1.02], [3.26, -5.37, -8.39], [-3.27, 5.39, 7.8], [2.54, -0.43, 0.32], [0.72, 1.26, 0.23], [-2.45, -1.69, -0.26], [2.79, -2.03, -3.41], [1.76, 1.07, -0.42], [1.22, -0.16, 2.15], [0.27, -0.3, -0.91], [-0.59, -0.37, 1.09], [0.43, 0.36, -1.17], [-0.48, -0.51, -0.24], [0.15, -0.13, 0.14], [-1.22, -1.1, -0.78], [1.79, 1.46, 0.52]]}

## CC#CC[C@@H](C)OC(=O)CCN

Energy above the relaxed shape: 3.36 eV

{"atoms": ["C", "C", "C", "C", "C", "C", "O", "C", "O", "C", "C", "N", "H", "H", "H", "H", "H", "H", "H", "H", "H", "H", "H", "H", "H", "H", "H"],
 "positions": [[-1.06, 2.56, -3.42], [-1.48, 1.68, -2.42], [-1.79, 0.81, -1.55], [-2.02, -0.15, -0.44], [-1.08, -1.26, -0.35], [-0.96, -2.11, -1.64], [0.3, -0.81, -0.07], [0.51, -0.42, 1.23], [-0.24, -0.47, 2.16], [1.96, 0.09, 1.24], [2.21, 0.58, 2.72], [2.36, -0.58, 3.68], [-1.92, 2.81, -4.13], [-0.29, 2.08, -4.01], [-0.83, 3.43, -2.97], [-3.01, -0.52, -0.61], [-1.97, 0.35, 0.67], [-1.25, -1.99, 0.6], [-0.31, -2.88, -1.51], [-0.69, -1.5, -2.46], [-1.96, -2.55, -1.71], [2.13, 0.71, 0.61], [2.58, -0.68, 0.92], [1.56, 1.45, 2.82], [3.13, 1.0, 2.69], [2.64, -0.28, 4.57], [1.26, -0.8, 3.82]],
 "forces": [[-2.25, -1.45, -3.73], [-2.11, -5.74, 5.5], [1.85, 3.65, -2.93], [-0.58, 2.65, 2.14], [2.54, -3.68, 1.39], [-2.7, 1.58, 1.86], [-1.68, 0.27, 0.87], [2.13, 0.44, -2.34], [-0.42, -0.21, -0.2], [-3.72, -7.08, 10.42], [0.6, -1.62, -1.7], [-5.65, 0.09, -2.08], [1.13, -0.41, 0.79], [0.33, 0.52, -0.01], [1.55, 3.22, 1.15], [-0.64, -0.48, 0.4], [-0.41, -0.69, -2.78], [-0.37, 1.74, -2.38], [1.92, -1.95, 0.37], [0.03, 0.52, -0.87], [0.18, 0.11, -0.69], [1.37, 8.54, -7.67], [1.03, -1.77, 0.17], [-0.87, -0.37, 1.08], [2.77, 1.28, -0.03], [0.59, 0.87, 1.36], [3.36, -0.03, -0.11]]}

## C=C/C=C/C=C\C=O

Energy above the relaxed shape: 0.67 eV

{"atoms": ["C", "C", "C", "C", "C", "C", "C", "O", "H", "H", "H", "H", "H", "H", "H", "H"],
 "positions": [[3.0, -0.84, -1.73], [2.11, -0.1, -0.94], [0.78, -0.63, -0.57], [-0.09, 0.13, 0.12], [-1.44, -0.5, 0.42], [-2.4, 0.17, 1.09], [-2.35, 1.56, 1.68], [-3.2, 2.02, 2.28], [2.77, -1.85, -2.09], [3.95, -0.45, -1.87], [2.4, 0.86, -0.63], [0.58, -1.58, -1.04], [0.09, 1.12, 0.44], [-1.6, -1.51, 0.03], [-3.35, -0.3, 1.21], [-1.38, 2.05, 1.59]],
 "forces": [[-3.21, 0.6, 2.06], [0.88, -3.07, -1.95], [1.62, 1.67, -0.69], [-2.29, -3.25, -0.22], [1.8, 2.04, -0.09], [-0.64, 0.17, -0.11], [4.59, -3.52, -2.77], [-4.54, 2.35, 2.8], [0.01, 0.45, 0.18], [1.64, 0.6, -0.57], [0.22, 0.98, 0.48], [-0.51, -0.25, 0.45], [0.45, 0.88, 0.31], [-0.08, 0.14, 0.15], [-0.41, -0.22, 0.21], [0.47, 0.43, -0.25]]}

## CN(C)[C@@H]1O[C@@H]1c1ccc(F)cc1

Energy above the relaxed shape: 3.83 eV

{"atoms": ["C", "N", "C", "C", "O", "C", "C", "C", "C", "C", "F", "C", "C", "H", "H", "H", "H", "H", "H", "H", "H", "H", "H", "H", "H"],
 "positions": [[1.12, -1.52, 2.46], [0.79, -0.6, 1.44], [2.04, 0.16, 1.11], [-0.25, 0.3, 1.89], [-1.54, -0.19, 1.75], [-0.99, 0.87, 0.78], [-0.89, 0.52, -0.66], [-0.95, 1.54, -1.52], [-0.87, 1.2, -2.93], [-1.01, 0.01, -3.27], [-0.98, -0.34, -4.53], [-1.04, -1.2, -2.32], [-0.97, -0.89, -1.07], [0.27, -2.13, 2.83], [1.96, -2.11, 2.22], [1.72, -0.89, 3.44], [1.58, 0.81, 0.1], [2.37, 0.82, 1.86], [2.79, -0.51, 0.6], [0.13, 0.92, 2.75], [-1.54, 1.88, 0.92], [-0.94, 2.64, -1.29], [-0.98, 2.16, -3.64], [-0.87, -2.33, -2.53], [-1.08, -1.58, -0.37]],
 "forces": [[1.41, 0.91, 3.92], [1.08, 0.38, 0.1], [-3.44, 0.01, -5.88], [1.89, 0.29, -1.08], [0.47, 1.09, -0.5], [-2.11, 1.15, 1.13], [-0.92, -1.31, 2.13], [0.99, 0.96, -2.26], [-0.82, 10.64, 2.11], [0.14, -10.35, -0.72], [-0.24, -0.36, -1.9], [0.88, 0.15, -4.54], [0.16, 4.5, 1.64], [0.57, 0.6, -0.23], [0.34, -0.95, -0.76], [-2.05, -1.41, -1.86], [1.81, -1.22, 2.9], [0.74, 0.74, 1.18], [-0.64, 0.61, 1.22], [-1.04, -0.43, -0.19], [1.07, -1.69, 0.07], [-0.11, -1.4, 0.28], [0.58, -2.84, 1.19], [-0.85, 2.28, -0.7], [0.1, -2.34, 2.76]]}